# Bond dissociation enthalpy by substituent (computed, isolated molecules, 298.15 K, from a machine-learned potential, ±0.02 eV)

substituent	molecule	product	bond dissociation enthalpy (eV)
carbamoyl	NC(=O)CC(=O)Nc1cccc(F)c1	NC(=O)[CH]C(=O)Nc1cccc(F)c1 + [H]	4.009
benzyl	O=C(CCc1ccccc1)Nc1cccc(F)c1	O=C([CH]Cc1ccccc1)Nc1cccc(F)c1 + [H]	4.106
hydroxymethyl	O=C(CCO)Nc1cccc(F)c1	O=C([CH]CO)Nc1cccc(F)c1 + [H]	4.152
aminomethyl	NCCC(=O)Nc1cccc(F)c1	NC[CH]C(=O)Nc1cccc(F)c1 + [H]	4.152
H	CC(=O)Nc1cccc(F)c1	[CH2]C(=O)Nc1cccc(F)c1 + [H]	4.250